**Computed acidities (isolated molecules, 298.15 K, machine-learned potential, ±2 kJ/mol)**

**OCc1ccccc1 (benzyl alcohol)**

ion formed: atom | deprotonation enthalpy (kJ/mol)
[O-]Cc1ccccc1: O | 1545

**C=Cc1cccc(N)c1**

C=Cc1cccc([NH-])c1: N | 1525

**NC=Cc1ccccc1**

[NH-]C=Cc1ccccc1: N | 1500

**Cc1cccc(CN)c1**

Cc1cccc(C[NH-])c1: N | 1633

**Cc1cccc(OO)c1**

Cc1cccc(O[O-])c1: O | 1483